Calculated bonds broken and formed (gas phase, 298.15 K, bond dissociation enthalpies in kJ/mol, ±2 kJ/mol)

NC1CCCC2CCC12 + chloromethane (CCl) -> CC1CCCC2CCC12 + NCl
Broken: C-N in NC1CCCC2CCC12 353, C-Cl in chloromethane (CCl) 350
Formed: C-C in CC1CCCC2CCC12 364, N-Cl in NCl 256
ΔH = 703 - 620 = 83 kJ/mol

NC1CCCSCC1 + hydrogen ([H][H]) -> C1CCCSCC1 + ammonia (N)
Broken: C-N in NC1CCCSCC1 349, H-H in hydrogen ([H][H]) 435
Formed: C-H in C1CCCSCC1 403, N-H in ammonia (N) 449
ΔH = 784 - 852 = -68 kJ/mol